**Isomers, calculated (gas phase, 298.15 K, ±0.011 eV)**

C9H13F3O:

isomer: ΔH relative to the lowest isomer listed (eV)
FC(F)(F)[C@H]1CO[C@@H]2CCCC[C@H]21: 0.108
FC(F)(F)[C@H]1CO[C@H]2CCCC[C@H]12: 0.053
FC(F)(F)[C@H]1CO[C@H]2CCCC[C@@H]12: 0.085
FC(F)(F)[C@H]1CO[C@@H]2CCCC[C@@H]21: 0.000

C9H13NO5S:

O=C(O)[C@]1(/C=N\O)CO[C@H]2OCCCS[C@H]21: 0.034
O=C(O)[C@]1(/C=N/O)CO[C@@H]2OCCCS[C@H]21: 0.098
O=C(O)[C@]1(/C=N/O)CO[C@H]2OCCCS[C@@H]21: 0.114
O=C(O)[C@]1(/C=N/O)CO[C@H]2OCCCS[C@H]21: 0.000

C6H8BrNO2:

C=C[C@H](Br)O/C=C\C(N)=O: 0.044
C=C[C@H](Br)O/C=C/C(N)=O: 0.000

C7H16N4O6S:

C[C@H]1NC[C@@H](NO)[C@H](OCS(N)(=O)=O)[C@H]1[N+](=O)[O-]: 0.000
C[C@H]1NC[C@@H](NO)[C@@H](OCS(N)(=O)=O)[C@H]1[N+](=O)[O-]: 0.148
C[C@H]1NC[C@H](NO)[C@H](OCS(N)(=O)=O)[C@H]1[N+](=O)[O-]: 0.045
C[C@H]1NC[C@H](NO)[C@H](OCS(N)(=O)=O)[C@@H]1[N+](=O)[O-]: 0.102